# Computed bonds broken and formed (gas phase, 298.15 K, bond dissociation enthalpies in kJ/mol, from a machine-learned potential, ±2 kJ/mol)

CCC(C)(C)NC(C)=O + Cl → CCC(C)(Cl)NC(C)=O + C
Broken: C-C in CCC(C)(C)NC(C)=O 353, Cl-H in Cl 431
Formed: C-Cl in CCC(C)(Cl)NC(C)=O 338, C-H in C 438
ΔH = 784 - 776 = 8 kJ/mol

CCC(C)(C)S + CCl → CCC(C)(C)SC + Cl
Broken: S-H in CCC(C)(C)S 367, C-Cl in CCl 350
Formed: S-C in CCC(C)(C)SC 308, H-Cl in Cl 431
ΔH = 717 - 739 = -22 kJ/mol